Computed electron affinities of radicals (isolated molecules, 298.15 K, from a machine-learned potential, ±0.4 kcal/mol)

radical: anion; electron affinity (kcal/mol)
- [NH]CC1COC1=O: [NH-]CC1COC1=O; 31.6
- NC[C]1COC1=O: NC[C-]1COC1=O; 45.1